Calculated geometry (gas phase, Å, at the energy minimum)

23
C10H11NO
C 1.317 -0.519 1.297
H 0.834 -3.144 1.681
N -1.711 2.498 -2.235
H 1.969 -1.007 2.012
C 0.178 -2.663 0.965
O -0.871 -4.726 0.682
H -2.388 -2.180 -0.210
H -1.268 -2.577 -1.507
H -0.361 -0.904 -0.040
C -0.833 -3.552 0.359
C 0.963 2.909 -0.053
C 0.726 1.605 0.139
H -0.255 4.628 -0.443
C 0.190 3.795 -0.990
C 1.503 0.797 1.056
H 1.763 3.399 0.489
C -1.802 -2.987 -0.650
H -2.464 -3.780 -0.979
C -0.877 3.088 -1.695
H -0.079 1.136 -0.414
C 0.310 -1.355 0.680
H 2.298 1.305 1.589
H 0.858 4.236 -1.733
SMILES: CC(=O)/C=C/C=C\C=C\CC#N

22
C9H11ClO
H 2.080 0.124 -4.990
C -0.293 -0.594 -0.098
C -1.330 0.734 4.551
H -0.349 -2.167 -2.306
H -0.900 -1.484 0.026
C 0.237 -1.260 -2.404
H 0.443 1.160 0.801
Cl -2.466 2.082 4.904
C 0.346 -0.397 -1.377
H 1.110 1.057 -3.829
H -0.062 1.829 3.128
C -0.811 0.088 2.210
C 0.878 -1.078 -3.720
H 0.939 0.504 -1.491
H -0.618 0.731 5.371
C 1.708 0.157 -3.972
H -1.912 -0.183 4.569
C -0.672 0.939 3.237
O 0.728 -1.923 -4.585
H -1.436 -0.791 2.328
H 2.546 0.202 -3.277
C -0.168 0.272 0.928
SMILES: CC(=O)/C=C/C=C/C=C/CCl

22
C9H11ClO
C -0.452 -1.266 -0.198
O 0.998 -0.499 -4.689
H -0.015 -1.842 -2.796
H -0.145 1.686 3.292
C 0.137 -0.434 -1.223
H 2.123 1.358 -2.487
C -0.424 0.688 2.983
H 0.461 0.563 -0.953
H 1.755 1.813 -4.164
C 0.297 -0.849 -2.493
H -0.768 -2.253 -0.513
Cl -2.493 0.464 4.698
C -0.283 0.352 1.688
C 1.354 1.370 -3.259
C -0.945 -0.191 4.062
H -1.148 -1.204 3.734
H 0.525 1.975 -2.892
C 0.891 -0.033 -3.569
C -0.635 -0.923 1.098
H -0.267 -0.220 4.910
H 0.125 1.109 1.031
H -1.092 -1.663 1.740
SMILES: CC(=O)/C=C/C=C\C=C/CCl

22
C9H11ClO
C 0.929 1.452 2.745
O 0.787 2.447 2.061
C -0.290 -1.631 -0.926
C 1.323 1.533 4.196
C 0.328 -0.096 0.927
H 0.555 1.063 4.812
H -0.491 0.418 -1.660
H -0.673 -0.096 -5.120
H -0.410 -2.661 -1.240
H 0.287 -2.251 0.988
H 0.889 -0.757 2.856
H -1.071 -1.986 -3.459
C -1.255 0.067 -4.217
H 1.451 2.569 4.490
C 0.721 0.089 2.199
C 0.109 -1.398 0.344
C -0.960 -0.946 -3.174
C -0.581 -0.627 -1.927
H -1.095 1.078 -3.856
Cl -2.976 -0.040 -4.727
H 2.249 0.981 4.360
H 0.175 0.793 0.328
SMILES: CC(=O)/C=C/C=C\C=C\CCl

22
C9H11FO
C 3.118 -0.271 3.669
C -1.605 1.083 -1.896
O -3.081 1.513 -3.650
H 4.120 -0.663 3.484
C 1.529 0.204 1.796
H 2.056 -1.731 2.435
H 1.670 1.266 1.951
C 0.628 -0.209 0.743
C 2.185 -0.663 2.577
H 0.492 -1.275 0.593
H -1.495 2.154 -1.777
H -3.437 -0.913 -4.053
F 3.217 1.103 3.774
H -1.806 -1.300 -3.464
C -2.745 -0.803 -3.224
C -0.935 0.231 -1.097
H 0.092 1.722 0.098
H -3.159 -1.282 -2.337
C -2.520 0.669 -2.975
C -0.040 0.655 -0.048
H 2.772 -0.654 4.631
H -1.056 -0.838 -1.231
SMILES: CC(=O)/C=C/C=C/C=C/CF

22
C9H11FO
C 1.971 -0.388 -1.798
H -3.702 1.510 2.611
H 0.762 -2.911 -1.189
F -3.035 -0.328 2.170
C 1.093 0.008 -0.858
H 0.260 -0.637 -0.612
C 0.367 1.717 0.798
C 0.747 -2.610 -2.237
C -1.598 1.556 2.239
C 1.214 1.265 -0.153
C -0.813 1.034 1.288
H -1.076 0.068 0.879
H -2.720 0.716 3.851
C 1.885 -1.663 -2.534
H -0.212 -2.130 -2.430
H -1.362 2.523 2.671
H 2.061 1.884 -0.420
H 0.579 2.680 1.248
O 2.730 -1.938 -3.367
C -2.817 0.894 2.779
H 2.816 0.236 -2.067
H 0.850 -3.486 -2.869
SMILES: CC(=O)/C=C/C=C\C=C\CF